Bond lengths and angles of OCC[C@H]1CC[C@@H]2CCO[C@@H]2C1 (calculated, gas phase, atoms numbered as in the SMILES, hydrogens last):

bond	length (Å)
O1-C2	1.423
C2-C3	1.513
C3-C4	1.526
C4-C5	1.526
C5-C6	1.523
C6-C7	1.527
C7-C8	1.527
C8-C9	1.535
C9-O10	1.429
O10-C11	1.427
C11-C12	1.514
C12-C4	1.526
C11-C7	1.526

angle	value (degrees)
O1-C2-C3	108.2
C2-C3-C4	114.8
C3-C4-C5	113.0
C3-C4-C12	109.5
C5-C4-C12	109.5
C4-C5-C6	110.6
C5-C6-C7	112.5
C6-C7-C8	111.6
C6-C7-C11	111.6
C8-C7-C11	100.2
C7-C8-C9	102.3
C8-C9-O10	106.8
C9-O10-C11	108.9
O10-C11-C12	109.7